**Reaction enthalpies from bond strengths, computed (isolated molecules, 298.15 K, bond dissociation enthalpies in kcal/mol, from a machine-learned potential, ±0.5 kcal/mol)**

NC(=O)C1COOO1 + methane, C -> methylamine, CN + O=CC1COOO1: ΔH 33.3 kcal/mol
  broken: N-C in NC(=O)C1COOO1 103.5, C-H in methane, C 104.7
  formed: N-C in methylamine, CN 84.2, C-H in O=CC1COOO1 90.7